## Calculated bond lengths and angles (gas phase, atoms numbered as in the SMILES, hydrogens last)

### C[Si](C)(C)[C@H]1CO[C@H](C#N)[C@H]1[N+](=O)[O-]

bond	length (Å)
C1-Si2	1.862
Si2-C3	1.864
Si2-C4	1.866
Si2-C5	1.904
C5-C6	1.524
C6-O7	1.435
O7-C8	1.410
C8-C9	1.475
C9#N10	1.156
C8-C11	1.538
C11-N12	1.500
N12=O13	1.221
N12-O14	1.221
C11-C5	1.529

angle	value (degrees)
C1-Si2-C3	111.5
C1-Si2-C4	111.0
C1-Si2-C5	108.1
C3-Si2-C4	109.7
C3-Si2-C5	111.3
C4-Si2-C5	105.1
Si2-C5-C6	116.3
Si2-C5-C11	120.2
C6-C5-C11	101.6
C5-C6-O7	106.1
C6-O7-C8	109.9
O7-C8-C9	109.7
O7-C8-C11	107.6
C9-C8-C11	109.1

### CSCCO[C@]1(NO)CCNC[C@H]2NCC[C@@H]3CO[C@]32C1

bond	length (Å)
C1-S2	1.802
S2-C3	1.803
C3-C4	1.513
C4-O5	1.419
O5-C6	1.424
C6-N7	1.451
N7-O8	1.426
C6-C9	1.545
C9-C10	1.547
C10-N11	1.465
N11-C12	1.457
C12-C13	1.509
C13-N14	1.464
N14-C15	1.471
C15-C16	1.576
C16-C17	1.503
C17-C18	1.522
C18-O19	1.467
O19-C20	1.492
C20-C21	1.520
C21-C6	1.548
C20-C13	1.549
C20-C17	1.520

angle	value (degrees)
C1-S2-C3	100.0
S2-C3-C4	112.8
C3-C4-O5	106.2
C4-O5-C6	116.6
O5-C6-N7	110.4
O5-C6-C9	108.2
O5-C6-C21	100.8
N7-C6-C9	106.1
N7-C6-C21	116.1
C9-C6-C21	115.0
C6-N7-O8	111.6
C6-C9-C10	119.7
C9-C10-N11	116.7
C10-N11-C12	116.3

### CSCCO[C@]1(NO)CCNC[C@@H]2NCC[C@H]3CO[C@]32C1

bond	length (Å)
C1-S2	1.803
S2-C3	1.805
C3-C4	1.517
C4-O5	1.419
O5-C6	1.437
C6-N7	1.456
N7-O8	1.437
C6-C9	1.531
C9-C10	1.528
C10-N11	1.463
N11-C12	1.458
C12-C13	1.549
C13-N14	1.460
N14-C15	1.459
C15-C16	1.536
C16-C17	1.517
C17-C18	1.532
C18-O19	1.445
O19-C20	1.461
C20-C21	1.518
C21-C6	1.530
C20-C13	1.529
C20-C17	1.551

angle	value (degrees)
C1-S2-C3	99.6
S2-C3-C4	114.4
C3-C4-O5	108.3
C4-O5-C6	118.6
O5-C6-N7	114.7
O5-C6-C9	102.3
O5-C6-C21	107.8
N7-C6-C9	104.6
N7-C6-C21	110.8
C9-C6-C21	116.6
C6-N7-O8	113.1
C6-C9-C10	116.6
C9-C10-N11	112.3
C10-N11-C12	116.5

### CSCCO[C@]1(NO)CCNC[C@@H]2NCC[C@H]3CO[C@@]32C1

bond	length (Å)
C1-S2	1.802
S2-C3	1.808
C3-C4	1.513
C4-O5	1.419
O5-C6	1.452
C6-N7	1.448
N7-O8	1.422
C6-C9	1.537
C9-C10	1.543
C10-N11	1.462
N11-C12	1.455
C12-C13	1.518
C13-N14	1.480
N14-C15	1.474
C15-C16	1.562
C16-C17	1.507
C17-C18	1.526
C18-O19	1.465
O19-C20	1.480
C20-C21	1.519
C21-C6	1.544
C20-C13	1.532
C20-C17	1.517

angle	value (degrees)
C1-S2-C3	101.1
S2-C3-C4	114.3
C3-C4-O5	109.1
C4-O5-C6	116.3
O5-C6-N7	104.9
O5-C6-C9	108.5
O5-C6-C21	106.7
N7-C6-C9	109.7
N7-C6-C21	107.0
C9-C6-C21	119.2
C6-N7-O8	110.7
C6-C9-C10	120.4
C9-C10-N11	116.9
C10-N11-C12	117.1

### C[P@](OB(O)c1ccccc1COC(=O)O)[C@H](C(=O)O)[N+](=O)[O-]

bond	length (Å)
C1-P2	1.815
P2-O3	1.631
O3-B4	1.392
B4-O5	1.346
B4-C6	1.567
C6:C7	1.398
C7:C8	1.391
C8:C9	1.388
C9:C10	1.392
C10:C11	1.390
C11-C12	1.498
C12-O13	1.449
O13-C14	1.322
C14=O15	1.206
C14-O16	1.338
P2-C17	1.887
C17-C18	1.516
C18=O19	1.203
C18-O20	1.334
C17-N21	1.490
N21=O22	1.222
N21-O23	1.219
C11:C6	1.406

angle	value (degrees)
C1-P2-O3	98.1
C1-P2-C17	97.3
O3-P2-C17	101.0
P2-O3-B4	130.3
O3-B4-O5	123.5
O3-B4-C6	118.1
O5-B4-C6	118.3
B4-C6-C7	117.2
B4-C6-C11	124.7
C7-C6-C11	118.1
C6-C7-C8	121.6
C7-C8-C9	119.7
C8-C9-C10	119.6
C9-C10-C11	120.8